# Electron affinities of radicals, calculated (isolated molecules, 298.15 K, machine-learned potential, ±2 kJ/mol)

{"radical": "[CH2]C(=O)c1ccnc(N(C)C)n1", "anion": "[CH2-]C(=O)c1ccnc(N(C)C)n1", "electron_affinity_kj_per_mol": 212}
{"radical": "COCc1ccc([NH])s1", "anion": "COCc1ccc([NH-])s1", "electron_affinity_kj_per_mol": 160}